Computed geometry and vibrations of O=C1CC[C@H](Cc2ccccc2)C[C@H]1F, C13H15FO (gas phase, Å, at the energy minimum)

Vibrational wavenumbers, cm⁻¹: 31, 42, 57, 80, 140, 175, 206, 239, 274, 334, 349, 411, 415, 433, 447, 503, 521, 596, 628, 631, 711, 736, 756, 774, 812, 825, 859, 866, 918, 927, 964, 975, 988, 1005, 1010, 1019, 1039, 1050, 1081, 1104, 1112, 1132, 1149, 1163, 1174, 1199, 1229, 1236, 1268, 1285, 1288, 1329, 1333, 1348, 1356, 1359, 1370, 1376, 1398, 1406, 1474, 1479, 1487, 1494, 1502, 1534, 1633, 1654, 1786, 3014, 3023, 3025, 3038, 3056, 3071, 3087, 3093, 3111, 3131, 3166, 3169, 3186, 3194, 3208
Zero-point energy: 6.885 eV
Entropy at 298.15 K (vibrations below 60 cm^-1 counted as 60): 477.6 J/(mol K)
Rotational constants (GHz): 1.444, 0.287, 0.273

30
O=C1CC[C@H](Cc2ccccc2)C[C@H]1F
H -0.033 0.918 2.108
H 0.291 -0.893 -1.191
C -3.063 -1.454 -0.884
C -1.792 -1.235 -1.656
C 2.592 -0.346 0.575
C 3.779 0.022 -0.053
H 4.856 1.600 -1.033
C 2.898 2.230 -0.409
H 2.477 -1.351 0.960
F -3.515 0.846 -0.591
C 1.717 1.857 0.220
H 4.580 -0.697 -0.152
H -1.638 -2.073 -2.332
H -0.985 0.975 -0.194
H -2.437 0.610 1.777
C 1.547 0.564 0.719
H 0.369 -0.778 1.892
O -3.740 -2.455 -0.945
H 0.917 2.579 0.329
C -0.901 0.033 0.355
H 3.013 3.236 -0.786
H -0.507 -2.028 -0.113
C -2.221 -0.207 1.087
C -3.377 -0.350 0.116
C -0.638 -1.084 -0.654
H -4.325 -0.558 0.606
C 0.246 0.170 1.361
H -2.157 -1.127 1.676
H -1.886 -0.316 -2.238
C 3.934 1.311 -0.548